# Tautomers (computed, isolated molecules, 298.15 K, ±0.03 eV)

tautomer A,tautomer B,ΔH (A to B) (eV),ΔG (A to B) (eV),B at equilibrium (%)
C=C(O)OCN=C(O)c1cccc(C(F)(F)F)c1,CC(=O)OCNC(=O)c1cccc(C(F)(F)F)c1,-1.709,-1.751,>99
CC(=O)OCN=C(O)c1cccc(C(F)(F)F)c1,CC(=O)OCNC(=O)c1cccc(C(F)(F)F)c1,-0.496,-0.527,>99
C=C(O)OCNC(=O)c1cccc(C(F)(F)F)c1,CC(=O)OCNC(=O)c1cccc(C(F)(F)F)c1,-1.144,-1.194,>99
CC(=O)OCN=C(O)c1cccc(C)c1,CC(=O)OCNC(=O)c1cccc(C)c1,-0.656,-0.648,>99
C=C(O)OCN=C(O)c1cccc(C)c1,CC(=O)OCNC(=O)c1cccc(C)c1,-1.726,-1.766,>99
C=C(O)OCNC(=O)c1cccc(C)c1,CC(=O)OCNC(=O)c1cccc(C)c1,-1.122,-1.176,>99
C=C(O)OCNC(=O)c1cccc(CN)c1,CC(=O)OCNC(=O)c1cccc(CN)c1,-1.120,-1.172,>99
C=C(O)OCN=C(O)c1cccc(CN)c1,CC(=O)OCNC(=O)c1cccc(CN)c1,-1.728,-1.766,>99
CC(=O)OCN=C(O)c1cccc(CN)c1,CC(=O)OCNC(=O)c1cccc(CN)c1,-0.540,-0.568,>99
C=C(O)OCNC(=O)c1cccc(F)c1,CC(=O)OCNC(=O)c1cccc(F)c1,-1.148,-1.200,>99
CC(=O)OCN=C(O)c1cccc(F)c1,CC(=O)OCNC(=O)c1cccc(F)c1,-0.516,-0.549,>99
C=C(O)OCN=C(O)c1cccc(F)c1,CC(=O)OCNC(=O)c1cccc(F)c1,-1.746,-1.767,>99